## Isomers, calculated (isolated molecules, 298.15 K)

### C11H8ClF3O2 (±0.3 kcal/mol)

| isomer | relative enthalpy (kcal/mol) |
| --- | --- |
| O=C(/C=C\c1ccc(C(F)(F)F)cc1)OCCl | 4.7 |
| O=C(/C=C/c1ccc(C(F)(F)F)cc1)OCCl | 0.0 |

### C13H17N3O4S2 (±0.9 kcal/mol)

| isomer | relative enthalpy (kcal/mol) |
| --- | --- |
| CS(=O)(=O)[C@@]1(OC(=O)[C@H]2CCCCS2)CCc2nncnc21 | 15.2 |
| CS(=O)(=O)[C@@H](Cc1cccnc1)[C@@H]1O[C@@H]2CN(C(N)=O)[C@@H]2S1 | 6.7 |
| COC(=O)[C@@H]1C[C@@H]2OC[C@H]2CCS[C@H]1C(=O)Nc1ncsn1 | 0.0 |

### C11H16O2 (±0.2 kcal/mol)

| isomer | relative enthalpy (kcal/mol) |
| --- | --- |
| C=C(C)C(=O)/C=C\[C@@H](O)C1CCC1 | 0.0 |
| C=C(C)C(=O)/C=C/[C@@H](O)C1CCC1 | 0.0 |